Reaction enthalpies from bond strengths (computed, isolated molecules, 298.15 K, bond dissociation enthalpies in kcal/mol, ±0.5 kcal/mol):

C=C(C)C(=O)CCC(=O)c1ccc(OC)cc1 + chlorine (ClCl) -> COc1ccc(C(=O)Cl)cc1 + C=C(C)C(=O)CCCl: ΔH -25.8 kcal/mol
  broken: C-C in C=C(C)C(=O)CCC(=O)c1ccc(OC)cc1 85.3, Cl-Cl in chlorine (ClCl) 57.8
  formed: C-Cl in COc1ccc(C(=O)Cl)cc1 84.2, C-Cl in C=C(C)C(=O)CCCl 84.7

C=COc1ccccc1 + hydrogen peroxide (OO) -> hydroperoxybenzene (OOc1ccccc1) + vinyl alcohol (C=CO): ΔH -2.9 kcal/mol
  broken: O-C in C=COc1ccccc1 79.4, O-O in hydrogen peroxide (OO) 50.1
  formed: O-O in hydroperoxybenzene (OOc1ccccc1) 22.7, C-O in vinyl alcohol (C=CO) 109.7

Cc1c[nH]c2cc(Br)ccc12 + ammonia (N) -> methylamine (CN) + Brc1ccc2cc[nH]c2c1: ΔH 13.7 kcal/mol
  broken: C-C in Cc1c[nH]c2cc(Br)ccc12 110.8, N-H in ammonia (N) 107.2
  formed: C-N in methylamine (CN) 84.2, C-H in Brc1ccc2cc[nH]c2c1 120.1

OCc1cccc(-c2ccccc2)n1 + chlorine (ClCl) -> hydrogen chloride (Cl) + OCc1cccc(-c2ccccc2Cl)n1: ΔH -27.1 kcal/mol
  broken: H-C in OCc1cccc(-c2ccccc2)n1 111.7, Cl-Cl in chlorine (ClCl) 57.8
  formed: H-Cl in hydrogen chloride (Cl) 103.0, C-Cl in OCc1cccc(-c2ccccc2Cl)n1 93.6

OCc1nc(C2CC2)cs1 + chloromethane (CCl) -> methylcyclopropane (CC1CC1) + OCc1nc(Cl)cs1: ΔH 5.5 kcal/mol
  broken: C-C in OCc1nc(C2CC2)cs1 117.5, C-Cl in chloromethane (CCl) 83.6
  formed: C-C in methylcyclopropane (CC1CC1) 98.5, C-Cl in OCc1nc(Cl)cs1 97.1

C#Cc1ncc(C=O)cn1 + ammonia (N) -> Nc1ncc(C=O)cn1 + acetylene (C#C): ΔH -7.0 kcal/mol
  broken: C-C in C#Cc1ncc(C=O)cn1 133.4, N-H in ammonia (N) 107.2
  formed: C-N in Nc1ncc(C=O)cn1 114.4, C-H in acetylene (C#C) 133.2